Electron affinities of radicals (calculated, isolated molecules, 298.15 K, machine-learned potential, ±3 kJ/mol):

| radical | anion | electron affinity (kJ/mol) |
| --- | --- | --- |
| [CH2]C(=O)ON1CCC(c2ccccc2)C1 | [CH2-]C(=O)ON1CCC(c2ccccc2)C1 | 190.3 |